## Effects of one substituent, computed (gas phase, 298.15 K, ±0.5 kcal/mol)

### Bond dissociation enthalpy

substituent: molecule | product | bond dissociation enthalpy (kcal/mol)
2-thienyl: O=C(CBr)C(O)c1cccs1 | O=C([CH]c1cccs1)CBr + [OH] | 75.5
methylthio: CSC(O)C(=O)CBr | CS[CH]C(=O)CBr + [OH] | 80.8
benzyl: O=C(CBr)C(O)Cc1ccccc1 | O=C([CH]Cc1ccccc1)CBr + [OH] | 88.0
H: O=C(CO)CBr | [CH2]C(=O)CBr + [OH] | 88.8
chloro: O=C(CBr)C(O)Cl | O=C([CH]Cl)CBr + [OH] | 89.5
aminomethyl: NCC(O)C(=O)CBr | NC[CH]C(=O)CBr + [OH] | 91.2

methoxy: COCC(=O)CC(F)(F)F | COCC(=O)[CH]C(F)(F)F + [H] | 97.5
H: CC(=O)CC(F)(F)F | CC(=O)[CH]C(F)(F)F + [H] | 97.8
fluoro: O=C(CF)CC(F)(F)F | O=C([CH]C(F)(F)F)CF + [H] | 97.8
vinyl: C=CCC(=O)CC(F)(F)F | C=CCC(=O)[CH]C(F)(F)F + [H] | 97.9
hydroxymethyl: O=C(CCO)CC(F)(F)F | O=C([CH]C(F)(F)F)CCO + [H] | 97.9
acetamido: CC(=O)NCC(=O)CC(F)(F)F | CC(=O)NCC(=O)[CH]C(F)(F)F + [H] | 98.0
tert-butyl: CC(C)(C)CC(=O)CC(F)(F)F | CC(C)(C)CC(=O)[CH]C(F)(F)F + [H] | 98.0
amino: NCC(=O)CC(F)(F)F | NCC(=O)[CH]C(F)(F)F + [H] | 98.0
benzyl: O=C(CCc1ccccc1)CC(F)(F)F | O=C([CH]C(F)(F)F)CCc1ccccc1 + [H] | 98.1
ethynyl: C#CCC(=O)CC(F)(F)F | C#CCC(=O)[CH]C(F)(F)F + [H] | 98.1
chloro: O=C(CCl)CC(F)(F)F | O=C([CH]C(F)(F)F)CCl + [H] | 98.1
aminomethyl: NCCC(=O)CC(F)(F)F | NCCC(=O)[CH]C(F)(F)F + [H] | 98.1
methylthio: CSCC(=O)CC(F)(F)F | CSCC(=O)[CH]C(F)(F)F + [H] | 98.1
carbamoyl: NC(=O)CC(=O)CC(F)(F)F | NC(=O)CC(=O)[CH]C(F)(F)F + [H] | 98.1
hydroxy: O=C(CO)CC(F)(F)F | O=C([CH]C(F)(F)F)CO + [H] | 98.2
trifluoromethyl: O=C(CC(F)(F)F)CC(F)(F)F | O=C([CH]C(F)(F)F)CC(F)(F)F + [H] | 98.3
dimethylamino: CN(C)CC(=O)CC(F)(F)F | CN(C)CC(=O)[CH]C(F)(F)F + [H] | 98.4
isopropyl: CC(C)CC(=O)CC(F)(F)F | CC(C)CC(=O)[CH]C(F)(F)F + [H] | 98.5
mercapto: O=C(CS)CC(F)(F)F | O=C([CH]C(F)(F)F)CS + [H] | 98.5
cyclopropyl: O=C(CC1CC1)CC(F)(F)F | O=C([CH]C(F)(F)F)CC1CC1 + [H] | 98.5
ethyl: CCCC(=O)CC(F)(F)F | CCCC(=O)[CH]C(F)(F)F + [H] | 98.6
methyl: CCC(=O)CC(F)(F)F | CCC(=O)[CH]C(F)(F)F + [H] | 98.6
methylsulfonyl: CS(=O)(=O)CC(=O)CC(F)(F)F | CS(=O)(=O)CC(=O)[CH]C(F)(F)F + [H] | 98.6
2-furyl: O=C(Cc1ccco1)CC(F)(F)F | O=C([CH]C(F)(F)F)Cc1ccco1 + [H] | 98.7
acetoxy: CC(=O)OCC(=O)CC(F)(F)F | CC(=O)OCC(=O)[CH]C(F)(F)F + [H] | 98.7
nitro: O=C(C[N+](=O)[O-])CC(F)(F)F | O=C([CH]C(F)(F)F)C[N+](=O)[O-] + [H] | 98.7
phenyl: O=C(Cc1ccccc1)CC(F)(F)F | O=C([CH]C(F)(F)F)Cc1ccccc1 + [H] | 98.8
cyano: N#CCC(=O)CC(F)(F)F | N#CCC(=O)[CH]C(F)(F)F + [H] | 99.0
bromo: O=C(CBr)CC(F)(F)F | O=C([CH]C(F)(F)F)CBr + [H] | 99.1
acetyl: CC(=O)CC(=O)CC(F)(F)F | CC(=O)CC(=O)[CH]C(F)(F)F + [H] | 99.2
carboxy: O=C(O)CC(=O)CC(F)(F)F | O=C(O)CC(=O)[CH]C(F)(F)F + [H] | 99.2
methoxycarbonyl: COC(=O)CC(=O)CC(F)(F)F | COC(=O)CC(=O)[CH]C(F)(F)F + [H] | 99.3
formyl: O=CCC(=O)CC(F)(F)F | O=CCC(=O)[CH]C(F)(F)F + [H] | 99.6

### Proton affinity

substituent: molecule | product | proton affinity (kcal/mol)
nitro: COc1cccc([N+](=O)[O-])c1 | C[OH+]c1cccc([N+](=O)[O-])c1 | 176.8
cyano: COc1cccc(C#N)c1 | C[OH+]c1cccc(C#N)c1 | 177.2
trifluoromethyl: COc1cccc(C(F)(F)F)c1 | C[OH+]c1cccc(C(F)(F)F)c1 | 180.2
methylsulfonyl: COc1cccc(S(C)(=O)=O)c1 | C[OH+]c1cccc(S(C)(=O)=O)c1 | 180.6
formyl: COc1cccc(C=O)c1 | C[OH+]c1cccc(C=O)c1 | 182.6
fluoro: COc1cccc(F)c1 | C[OH+]c1cccc(F)c1 | 182.7
chloro: COc1cccc(Cl)c1 | C[OH+]c1cccc(Cl)c1 | 183.0
bromo: COc1cccc(Br)c1 | C[OH+]c1cccc(Br)c1 | 183.2
carboxy: COc1cccc(C(=O)O)c1 | C[OH+]c1cccc(C(=O)O)c1 | 184.1
acetyl: COc1cccc(C(C)=O)c1 | C[OH+]c1cccc(C(C)=O)c1 | 185.5
ethynyl: C#Cc1cccc(OC)c1 | C#Cc1cccc([OH+]C)c1 | 185.6
carbamoyl: COc1cccc(C(N)=O)c1 | C[OH+]c1cccc(C(N)=O)c1 | 186.0
methoxycarbonyl: COC(=O)c1cccc(OC)c1 | COC(=O)c1cccc([OH+]C)c1 | 186.1
mercapto: COc1cccc(S)c1 | C[OH+]c1cccc(S)c1 | 186.4
hydroxy: COc1cccc(O)c1 | C[OH+]c1cccc(O)c1 | 187.8
vinyl: C=Cc1cccc(OC)c1 | C=Cc1cccc([OH+]C)c1 | 188.2
acetoxy: COc1cccc(OC(C)=O)c1 | C[OH+]c1cccc(OC(C)=O)c1 | 188.5
methylthio: COc1cccc(SC)c1 | C[OH+]c1cccc(SC)c1 | 188.8
methyl: COc1cccc(C)c1 | C[OH+]c1cccc(C)c1 | 189.4
phenyl: COc1cccc(-c2ccccc2)c1 | C[OH+]c1cccc(-c2ccccc2)c1 | 189.4
methoxy: COc1cccc(OC)c1 | COc1cccc([OH+]C)c1 | 189.7
ethyl: CCc1cccc(OC)c1 | CCc1cccc([OH+]C)c1 | 189.8
isopropyl: COc1cccc(C(C)C)c1 | C[OH+]c1cccc(C(C)C)c1 | 190.2
cyclopropyl: COc1cccc(C2CC2)c1 | C[OH+]c1cccc(C2CC2)c1 | 190.3
tert-butyl: COc1cccc(C(C)(C)C)c1 | C[OH+]c1cccc(C(C)(C)C)c1 | 190.7
hydroxymethyl: COc1cccc(CO)c1 | C[OH+]c1cccc(CO)c1 | 190.7
amino: COc1cccc(N)c1 | C[OH+]c1cccc(N)c1 | 191.4
benzyl: COc1cccc(Cc2ccccc2)c1 | C[OH+]c1cccc(Cc2ccccc2)c1 | 191.4
acetamido: COc1cccc(NC(C)=O)c1 | C[OH+]c1cccc(NC(C)=O)c1 | 191.8
aminomethyl: COc1cccc(CN)c1 | C[OH+]c1cccc(CN)c1 | 191.9
dimethylamino: COc1cccc(N(C)C)c1 | C[OH+]c1cccc(N(C)C)c1 | 194.7